**Deprotonation enthalpies of N#Cc1ccc(Cc2ccccc2)[nH]1, computed (gas phase, 298.15 K, from a machine-learned potential, ±0.03 eV)**

{"ion_formed": "N#Cc1ccc(Cc2ccccc2)[n-]1", "atom": "N", "deprotonation_enthalpy_ev": 14.583}